# Proton affinities, calculated (gas phase, 298.15 K, ±3 kJ/mol)

## NC(=O)N(O)C1(OC(F)(F)F)CCCC(F)S1

ion formed: atom, proton affinity (kJ/mol)
NC(=[OH+])N(O)C1(OC(F)(F)F)CCCC(F)S1: O, 886.0
NC(=O)N(O)C1(OC(F)(F)F)CCCC(F)[SH+]1: S, 829.0

## NC(=O)N(O)c1ccnc(C(=C(Cl)c2nnc(O)s2)C(F)F)c1

NC(=O)N(O)c1cc[nH+]c(C(=C(Cl)c2nnc(O)s2)C(F)F)c1: N, 991.9
NC(=O)N(O)c1ccnc(C(=C(Cl)c2n[nH+]c(O)s2)C(F)F)c1: N, 897.0
NC(=[OH+])N(O)c1ccnc(C(=C(Cl)c2nnc(O)s2)C(F)F)c1: O, 881.6
NC(=O)N(O)c1ccnc(C(=C(Cl)c2nnc([OH2+])s2)C(F)F)c1: O, 671.4